## Calculated bonds broken and formed (isolated molecules, 298.15 K, bond dissociation enthalpies in kcal/mol, machine-learned potential, ±0.5 kcal/mol)

COC1CC(CO)CO1 + O → CO + OCC1COC(O)C1: ΔH 5.3 kcal/mol
  broken: C-O in COC1CC(CO)CO1 85.1, O-H in O 118.6
  formed: C-O in CO 91.8, O-H in OCC1COC(O)C1 106.6

O=C(O)C1CCCSC1 + N → NC1CCCSC1 + O=CO: ΔH 13.4 kcal/mol
  broken: C-C in O=C(O)C1CCCSC1 90.5, N-H in N 107.2
  formed: C-N in NC1CCCSC1 85.9, C-H in O=CO 98.4